Distorted molecules: computed positions (Å) and forces (eV/Å, ±0.009); atoms in the order of the SMILES, hydrogens last

## C[S@](=O)[C@H]1C(=O)NC(=O)[C@H]1N

Energy above the relaxed shape: 1.753 eV

19
positions, forces
C -1.474 -0.591 2.208 1.771 -5.245 -0.585
S -1.414 -0.657 0.450 0.764 -1.706 -2.191
O -0.568 -1.893 0.031 -1.220 1.868 0.877
C -0.287 0.739 0.032 -0.969 1.178 1.320
C 0.974 0.535 0.859 -3.044 4.275 4.448
O 1.173 0.944 2.022 -0.715 -1.214 -1.543
N 1.874 0.118 0.083 8.307 -4.044 -3.869
C 1.621 -0.074 -1.288 -6.534 3.875 3.313
O 2.196 -0.483 -2.184 3.727 -2.350 -3.083
C 0.189 0.661 -1.430 -0.218 -2.368 1.493
N -0.787 0.031 -2.288 -0.070 3.145 1.681
H -2.207 -1.417 2.503 1.176 1.082 -0.349
H -1.804 0.291 2.492 -1.618 4.276 1.435
H -0.436 -0.767 2.560 -0.863 -0.039 0.165
H -0.819 1.737 0.299 0.924 -1.757 -0.311
H 2.878 -0.146 0.343 -2.134 0.688 0.301
H 0.389 1.661 -1.699 0.223 1.081 -0.776
H -0.802 -0.912 -2.165 -0.018 -3.213 0.638
H -0.511 0.205 -3.185 0.512 0.466 -2.965

## O=[N+]([O-])c1ccc(C[C@H](Br)C2CC2)cc1

Energy above the relaxed shape: 3.847 eV

27
positions, forces
O -2.669 3.909 0.251 -0.022 6.112 -3.247
N -2.964 2.921 0.751 7.123 -4.460 1.340
O -3.910 2.553 1.269 -6.668 -1.320 2.321
C -1.741 1.990 0.933 -0.556 1.343 -0.313
C -0.513 2.390 0.436 -0.414 0.861 -2.509
C 0.503 1.498 0.368 -6.448 -4.443 5.519
C 0.389 0.157 1.053 -0.336 4.707 -0.946
C 1.631 -0.652 1.072 -7.418 -5.768 2.429
C 1.282 -1.802 0.064 5.889 2.858 -1.265
Br 2.771 -3.193 0.380 -1.075 0.447 -0.316
C 1.415 -1.284 -1.381 1.957 -0.689 2.999
C 0.856 -2.169 -2.391 2.549 3.710 -4.000
C 0.194 -0.868 -2.056 0.288 -0.810 0.159
C -0.816 -0.134 1.688 0.531 8.293 -4.027
C -1.907 0.858 1.601 -0.356 -4.169 1.891
H -0.502 3.269 -0.234 0.197 -0.283 0.898
H 1.304 1.693 -0.070 6.924 1.751 -3.757
H 2.462 -0.180 0.938 4.910 2.691 -1.074
H 1.554 -1.141 2.101 0.921 0.552 -1.173
H 0.376 -2.196 0.208 -3.189 -1.898 0.936
H 2.384 -0.797 -1.532 -0.513 -0.068 -0.232
H 0.485 -3.040 -2.078 -1.455 -3.217 0.695
H 1.418 -2.040 -3.364 -0.856 -1.112 1.148
H -0.654 -0.980 -1.483 -1.887 0.287 0.983
H 0.274 -0.043 -2.683 -0.183 1.034 -1.160
H -0.889 -1.000 2.048 -1.215 -6.676 3.456
H -2.901 0.622 2.082 1.303 0.262 -0.757

## CC1C=CC=C1

Energy above the relaxed shape: 2.120 eV

14
positions, forces
C 1.004 0.347 -1.491 -1.111 3.357 2.202
C 0.684 -0.263 -0.060 -4.052 1.205 -2.583
C -0.600 -1.179 -0.176 -0.355 7.247 6.930
C -1.550 -0.616 0.840 3.952 -4.824 -6.098
C -0.912 0.391 1.460 1.483 5.632 3.433
C 0.360 0.766 1.021 -4.711 -5.886 -2.366
H 1.165 -0.339 -2.288 0.366 -0.623 -0.314
H 0.084 1.033 -1.772 1.769 -1.383 0.441
H 1.869 1.081 -1.301 -1.001 -1.203 -0.833
H 1.426 -0.861 0.255 3.045 -2.147 1.026
H -0.692 -1.873 -0.850 -0.738 -3.895 -3.439
H -2.436 -1.128 0.949 -2.031 -0.286 0.790
H -1.452 1.010 2.234 0.728 -0.775 -0.718
H 0.990 1.483 1.236 2.655 3.579 1.528

## N#CCCOCC1CC1

Energy above the relaxed shape: 1.238 eV

20
positions, forces
N -3.109 -3.299 2.580 1.738 2.478 -0.853
C -2.453 -2.352 2.296 -2.756 -3.937 1.289
C -1.660 -1.220 2.024 -3.698 4.401 1.479
C -0.890 -1.321 0.841 -0.058 -1.342 -2.807
O -0.252 -0.174 0.596 2.931 2.859 -0.529
C 0.639 -0.215 -0.548 -0.493 -0.102 -0.013
C 1.420 1.050 -0.642 0.301 0.741 0.753
C 0.824 2.216 -1.357 -2.543 1.820 0.928
C 1.882 1.492 -2.017 1.760 0.838 1.365
H -1.053 -0.993 2.867 0.472 0.269 0.765
H -2.459 -0.231 1.888 2.182 -2.651 0.522
H -0.250 -2.164 0.925 0.959 -0.965 -0.126
H -1.525 -1.439 -0.013 -0.832 -1.071 -0.606
H 0.015 -0.328 -1.487 0.649 -0.126 0.871
H 1.380 -1.038 -0.463 -0.751 -0.006 0.066
H 2.061 1.358 0.229 -0.613 -0.802 -1.043
H -0.226 2.144 -1.688 0.715 -0.248 0.030
H 1.008 3.225 -0.959 0.125 -0.614 -0.202
H 2.822 2.033 -1.971 0.034 -0.436 -0.552
H 1.646 0.945 -2.864 -0.123 -1.107 -1.334